## Computed proton affinities (isolated molecules, 298.15 K, from a machine-learned potential, ±2 kJ/mol)

### C=C(C)CC=NC

ion formed	atom	proton affinity (kJ/mol)
C=C(C)CC=[NH+]C	N	950.8

### C=CC(S)SC#N

ion formed	atom	proton affinity (kJ/mol)
C=CC(S)SC#[NH+]	N	807.0
C=CC([SH2+])SC#N	S	753.6

### c1ccc2cc(CCc3cnnnc3)ccc2c1

ion formed	atom	proton affinity (kJ/mol)
c1ccc2cc(CCc3cn[nH+]nc3)ccc2c1	N	926.3
c1ccc2cc(CCc3cnn[nH+]c3)ccc2c1	N	917.2

### N#CCC(=S)OCCCl

ion formed	atom	proton affinity (kJ/mol)
N#CCC(=[SH+])OCCCl	S	808.8
[NH+]#CCC(=S)OCCCl	N	793.0
N#CCC(=S)[OH+]CCCl	O	707.0

### O=C(O)CC(O)C(=O)CO

ion formed	atom	proton affinity (kJ/mol)
O=C(CO)C(O)CC(O)=[OH+]	O	847.3
O=C(O)CC([OH2+])C(=O)CO	O	843.3
O=C(O)CC(O)C(=O)C[OH2+]	O	839.2

### C=C(NC(C)=O)C1CO1

ion formed	atom	proton affinity (kJ/mol)
C=C(NC(C)=[OH+])C1CO1	O	883.6

### CS(=O)(=O)COc1cnc2ncnnc2c1Cl

ion formed	atom	proton affinity (kJ/mol)
CS(=O)(=O)COc1c[nH+]c2ncnnc2c1Cl	N	898.1
CS(=O)(=O)COc1cnc2nc[nH+]nc2c1Cl	N	893.7
CS(=O)(=O)COc1cnc2ncn[nH+]c2c1Cl	N	888.1
CS(=O)(=O)COc1cnc2[nH+]cnnc2c1Cl	N	875.5
CS(=O)(=[OH+])COc1cnc2ncnnc2c1Cl	O	788.3

### COOC(=O)CC(N)=O

ion formed	atom	proton affinity (kJ/mol)
COOC(=O)CC(N)=[OH+]	O	883.8